**Conformers (computed, isolated molecules, atoms numbered as in the SMILES, hydrogens last, from a machine-learned potential, ±0.004 eV)**

**CN(C)C/C=C/c1cccc(-c2ccccc2)c1**

| conformer | shape | ΔE (eV) |
| --- | --- | --- |
| 1 | C1-N2-C4-C5 -171°; N2-C4-C5-C6 -125°; C5-C6-C7-C8 9°; C10-C11-C12-C13 -140° | 0.000 |
| 2 | C1-N2-C4-C5 -171°; N2-C4-C5-C6 -124°; C5-C6-C7-C8 18°; C10-C11-C12-C13 -38° | 0.002 |
| 3 | C1-N2-C4-C5 68°; N2-C4-C5-C6 -124°; C5-C6-C7-C8 -161°; C10-C11-C12-C13 -140° | 0.003 |
| 4 | C1-N2-C4-C5 171°; N2-C4-C5-C6 127°; C5-C6-C7-C8 -163°; C10-C11-C12-C13 -38° | 0.003 |
| 5 | C1-N2-C4-C5 171°; N2-C4-C5-C6 129°; C5-C6-C7-C8 17°; C10-C11-C12-C13 37° | 0.006 |

**N#Cc1cccc(/C=C\[SiH3])c1**

| conformer | shape | ΔE (eV) |
| --- | --- | --- |
| 1 | C6-C7-C8-C9 35° | 0.000 |
| 2 | C6-C7-C8-C9 146° | 0.001 |

**O=C(O)c1cc(-c2ccc(C(F)(F)F)cc2)on1**

| conformer | shape | ΔE (eV) |
| --- | --- | --- |
| 1 | O1-C2-O3-H19 180°; O1-C2-C4-C5 0°; C5-C6-C7-C8 -179°; C9-C10-C11-F12 -151°; hydrogen bond O3-H···N18 2.13 Å | 0.000 |
| 2 | O1-C2-O3-H19 0°; O1-C2-C4-C5 1°; C5-C6-C7-C8 -180°; C9-C10-C11-F12 -90° | 0.010 |
| 3 | O1-C2-O3-H19 0°; O1-C2-C4-C5 -180°; C5-C6-C7-C8 0°; C9-C10-C11-F12 -153° | 0.065 |

**C=C(/C=N/O)c1nc(SC)n(C)c1B(O)O**

| conformer | shape | ΔE (eV) |
| --- | --- | --- |
| 1 | C1-C2-C3-N4 171°; C3-N4-O5-H20 173°; C1-C2-C6-N7 -35°; N7-C8-S9-C10 -3°; N11-C13-B14-O15 139° | 0.000 |
| 2 | C1-C2-C3-N4 -27°; C3-N4-O5-H20 179°; C1-C2-C6-N7 -29°; N7-C8-S9-C10 -1°; N11-C13-B14-O15 -13° | 0.045 |
| 3 | C1-C2-C3-N4 -22°; C3-N4-O5-H20 178°; C1-C2-C6-N7 -137°; N7-C8-S9-C10 4°; N11-C13-B14-O15 -4° | 0.066 |

**CC(C)c1cccc2cc(S)[nH]c12**

| conformer | shape | ΔE (eV) |
| --- | --- | --- |
| 1 | C1-C2-C4-C5 116°; C9-C10-S11-H25 102° | 0.000 |
| 2 | C1-C2-C4-C5 -62°; C9-C10-S11-H25 102° | 0.003 |
| 3 | C1-C2-C4-C5 117°; C9-C10-S11-H25 0° | 0.087 |
| 4 | C1-C2-C4-C5 -62°; C9-C10-S11-H25 0° | 0.088 |

**COC(F)(CCF)OC**

| conformer | shape | ΔE (eV) |
| --- | --- | --- |
| 1 | C1-O2-C3-F4 59°; O2-C3-C5-C6 -56°; C3-C5-C6-F7 82°; O2-C3-O8-C9 -50° | 0.000 |
| 2 | C1-O2-C3-F4 -67°; O2-C3-C5-C6 52°; C3-C5-C6-F7 176°; O2-C3-O8-C9 -179° | 0.015 |
| 3 | C1-O2-C3-F4 -178°; O2-C3-C5-C6 51°; C3-C5-C6-F7 180°; O2-C3-O8-C9 -57° | 0.052 |
| 4 | C1-O2-C3-F4 -57°; O2-C3-C5-C6 179°; C3-C5-C6-F7 79°; O2-C3-O8-C9 55° | 0.076 |
| 5 | C1-O2-C3-F4 59°; O2-C3-C5-C6 -174°; C3-C5-C6-F7 83°; O2-C3-O8-C9 -52° | 0.098 |